# Electron affinities of radicals (calculated, isolated molecules, 298.15 K, machine-learned potential, ±2 kJ/mol)

| radical | anion | electron affinity (kJ/mol) |
| --- | --- | --- |
| CS(=O)(=O)c1nc(C[NH])cs1 | CS(=O)(=O)c1nc(C[NH-])cs1 | 146.1 |
| CS(=O)(=O)c1csc(C[NH])n1 | CS(=O)(=O)c1csc(C[NH-])n1 | 181.6 |
| [CH2]S(=O)(=O)c1csc(C2CC2)n1 | [CH2-]S(=O)(=O)c1csc(C2CC2)n1 | 233.0 |
| [CH2]S(=O)(=O)c1csc(CN)n1 | [CH2-]S(=O)(=O)c1csc(CN)n1 | 238.2 |
| [CH2]S(=O)(=O)c1cscn1 | [CH2-]S(=O)(=O)c1cscn1 | 238.6 |
| [CH2]S(=O)(=O)c1csc(O)n1 | [CH2-]S(=O)(=O)c1csc(O)n1 | 241.5 |
| [CH2]S(=O)(=O)c1nc(C2CC2)cs1 | [CH2-]S(=O)(=O)c1nc(C2CC2)cs1 | 256.6 |
| [CH2]S(=O)(=O)c1nc(CN)cs1 | [CH2-]S(=O)(=O)c1nc(CN)cs1 | 256.9 |
| [CH2]S(=O)(=O)c1nc(Cc2ccccc2)cs1 | [CH2-]S(=O)(=O)c1nc(Cc2ccccc2)cs1 | 262.1 |
| [CH2]S(=O)(=O)c1nc(-c2ccccc2)cs1 | [CH2-]S(=O)(=O)c1nc(-c2ccccc2)cs1 | 265.8 |
| [CH2]S(=O)(=O)c1nc(Cl)cs1 | [CH2-]S(=O)(=O)c1nc(Cl)cs1 | 279.2 |
| [CH2]S(=O)(=O)c1nc(C=O)cs1 | [CH2-]S(=O)(=O)c1nc(C=O)cs1 | 280.6 |
| [CH2]S(=O)(=O)c1csc(C(=O)O)n1 | [CH2-]S(=O)(=O)c1csc(C(=O)O)n1 | 282.5 |
| [CH2]S(=O)(=O)c1nc(C(=O)O)cs1 | [CH2-]S(=O)(=O)c1nc(C(=O)O)cs1 | 300.1 |
| CS(=O)(=O)c1csc([O])n1 | CS(=O)(=O)c1csc([O-])n1 | 332.0 |
| CS(=O)(=O)c1nc(C([O])=O)cs1 | CS(=O)(=O)c1nc(C(=O)[O-])cs1 | 396.0 |
| CS(=O)(=O)c1csc(C([O])=O)n1 | CS(=O)(=O)c1csc(C(=O)[O-])n1 | 429.8 |